Computed effects of one substituent (isolated molecules, 298.15 K, from a machine-learned potential, ±1.9 kJ/mol):

Bond dissociation enthalpy:

substituent,molecule,product,bond dissociation enthalpy (kJ/mol)
phenyl,O=C1CC(Br)CN1c1ccccc1,O=C1[CH]C(Br)CN1c1ccccc1 + [H],390
nitro,O=C1CC(Br)CN1[N+](=O)[O-],O=C1[CH]C(Br)CN1[N+](=O)[O-] + [H],392
cyano,N#CN1CC(Br)CC1=O,N#CN1CC(Br)[CH]C1=O + [H],393
methyl,CN1CC(Br)CC1=O,CN1CC(Br)[CH]C1=O + [H],393
isopropyl,CC(C)N1CC(Br)CC1=O,CC(C)N1CC(Br)[CH]C1=O + [H],394
fluoro,O=C1CC(Br)CN1F,O=C1[CH]C(Br)CN1F + [H],394
H,O=C1CC(Br)CN1,O=C1[CH]C(Br)CN1 + [H],395
bromo,O=C1CC(Br)CN1Br,O=C1[CH]C(Br)CN1Br + [H],395

substituent,molecule,product,bond dissociation enthalpy (kJ/mol)
bromo,C=CCC(O)CBr,C=CC[CH]CBr + [OH],391
tert-butyl,C=CCC(O)CC(C)(C)C,C=CC[CH]CC(C)(C)C + [OH],400
mercapto,C=CCC(O)CS,C=CC[CH]CS + [OH],402
methylthio,C=CCC(O)CSC,C=CC[CH]CSC + [OH],403
H,C=CCC(C)O,C=CC[CH]C + [OH],407
cyano,C=CCC(O)CC#N,C=CC[CH]CC#N + [OH],409
acetyl,C=CCC(O)CC(C)=O,C=CC[CH]CC(C)=O + [OH],412
carbamoyl,C=CCC(O)CC(N)=O,C=CC[CH]CC(N)=O + [OH],415

Proton affinity:

substituent,molecule,product,proton affinity (kJ/mol)
formyl,NCSCC=O,NC[SH+]CC=O,836
fluoromethyl,NCSCCF,NC[SH+]CCF,841
mercapto,NCSCS,NC[SH+]CS,847
methoxycarbonyl,COC(=O)CSCN,COC(=O)C[SH+]CN,854
methyl,CCSCN,CC[SH+]CN,855
isopropenyl,C=C(C)CSCN,C=C(C)C[SH+]CN,857
amino,NCSCN,NC[SH+]CN,858
cyclopropyl,NCSCC1CC1,NC[SH+]CC1CC1,862